Bond strengths (computed, gas phase, 298.15 K, machine-learned potential, ±2 kJ/mol):

C=CCC=CCC1CC1

bond: radicals formed | bond dissociation enthalpy (kJ/mol)
- C-C: [CH]=C + [CH2]C=CCC1CC1 | 358.4
- C-C: [CH2]C=C + [CH]=CCC1CC1 | 360.9
- C-C: [CH]=CCC=C + [CH2]C1CC1 | 411.0
- C-C: [CH2]C=CCC=C + [CH]1CC1 | 350.8
- C-H: [CH]=CCC=CCC1CC1 + [H] | 465.1
- C-H: C=[C]CC=CCC1CC1 + [H] | 451.4
- C-H: C=C[CH]C=CCC1CC1 + [H] | 315.4
- C-H: C=CC[C]=CCC1CC1 + [H] | 454.9
- C-H: C=CCC=[C]CC1CC1 + [H] | 454.3
- C-H: C=CCC=C[CH]C1CC1 + [H] | 349.9
- C-H: C=CCC=CC[C]1CC1 + [H] | 446.1
- C-H: C=CCC=CCC1[CH]C1 + [H] | 455.3

O=Cc1ccc(S)cn1

- C-C: [CH]=O + Sc1cc[c]nc1 | 398.4
- C-S: O=Cc1cc[c]cn1 + [SH] | 370.7
- C-H: O=[C]c1ccc(S)cn1 + [H] | 390.7
- C-H: O=Cc1[c]cc(S)cn1 + [H] | 481.7
- C-H: O=Cc1c[c]c(S)cn1 + [H] | 471.6
- S-H: O=Cc1ccc([S])cn1 + [H] | 342.6
- C-H: O=Cc1ccc(S)[c]n1 + [H] | 450.8